Computed effects of one substituent (gas phase, 298.15 K, ±0.5 kcal/mol)

Bond dissociation enthalpy

substituent,molecule,product,bond dissociation enthalpy (kcal/mol)
tert-butyl,CC(C)(C)c1cc2ccc(O)cc2o1,CC(C)(C)c1cc2[c]cc(O)cc2o1 + [H],113.4
cyclopropyl,Oc1ccc2cc(C3CC3)oc2c1,Oc1c[c]c2cc(C3CC3)oc2c1 + [H],113.4
amino,Nc1cc2ccc(O)cc2o1,Nc1cc2[c]cc(O)cc2o1 + [H],113.4
H,Oc1ccc2ccoc2c1,Oc1c[c]c2ccoc2c1 + [H],113.5
methoxy,COc1cc2ccc(O)cc2o1,COc1cc2[c]cc(O)cc2o1 + [H],113.5
vinyl,C=Cc1cc2ccc(O)cc2o1,C=Cc1cc2[c]cc(O)cc2o1 + [H],113.5
phenyl,Oc1ccc2cc(-c3ccccc3)oc2c1,Oc1c[c]c2cc(-c3ccccc3)oc2c1 + [H],113.5
hydroxymethyl,OCc1cc2ccc(O)cc2o1,OCc1cc2[c]cc(O)cc2o1 + [H],113.5
hydroxy,Oc1ccc2cc(O)oc2c1,Oc1c[c]c2cc(O)oc2c1 + [H],113.6
mercapto,Oc1ccc2cc(S)oc2c1,Oc1c[c]c2cc(S)oc2c1 + [H],113.6
acetamido,CC(=O)Nc1cc2ccc(O)cc2o1,CC(=O)Nc1cc2[c]cc(O)cc2o1 + [H],113.7
ethynyl,C#Cc1cc2ccc(O)cc2o1,C#Cc1cc2[c]cc(O)cc2o1 + [H],113.7
acetoxy,CC(=O)Oc1cc2ccc(O)cc2o1,CC(=O)Oc1cc2[c]cc(O)cc2o1 + [H],113.7
chloro,Oc1ccc2cc(Cl)oc2c1,Oc1c[c]c2cc(Cl)oc2c1 + [H],113.8
carboxy,O=C(O)c1cc2ccc(O)cc2o1,O=C(O)c1cc2[c]cc(O)cc2o1 + [H],113.9
carbamoyl,NC(=O)c1cc2ccc(O)cc2o1,NC(=O)c1cc2[c]cc(O)cc2o1 + [H],113.9
trifluoromethyl,Oc1ccc2cc(C(F)(F)F)oc2c1,Oc1c[c]c2cc(C(F)(F)F)oc2c1 + [H],113.9
formyl,O=Cc1cc2ccc(O)cc2o1,O=Cc1cc2[c]cc(O)cc2o1 + [H],113.9
methylsulfonyl,CS(=O)(=O)c1cc2ccc(O)cc2o1,CS(=O)(=O)c1cc2[c]cc(O)cc2o1 + [H],114.1
nitro,O=[N+]([O-])c1cc2ccc(O)cc2o1,O=[N+]([O-])c1cc2[c]cc(O)cc2o1 + [H],114.2

Deprotonation enthalpy

substituent,molecule,product,deprotonation enthalpy (kcal/mol)
formyl,CC(=O)NCNC(=O)OCC=O,CC(=O)NCNC(=O)O[CH-]C=O,340.2
nitro,CC(=O)NCNC(=O)OC[N+](=O)[O-],CC(=O)NCNC(=O)O[CH-][N+](=O)[O-],340.7
acetyl,CC(=O)COC(=O)NCNC(C)=O,CC(=O)[CH-]OC(=O)NCNC(C)=O,344.4
methoxycarbonyl,COC(=O)COC(=O)NCNC(C)=O,COC(=O)[CH-]OC(=O)NCNC(C)=O,353.1
carbamoyl,CC(=O)NCNC(=O)OCC(N)=O,CC(=O)NCNC(=O)O[CH-]C(N)=O,354.9
carboxy,CC(=O)NCNC(=O)OCC(=O)O,CC(=O)NCNC(=O)O[CH-]C(=O)O,355.0
cyano,CC(=O)NCNC(=O)OCC#N,CC(=O)NCNC(=O)O[CH-]C#N,362.7

substituent,molecule,product,deprotonation enthalpy (kcal/mol)
nitro,CN(C[N+](=O)[O-])C(=O)CC(F)(F)F,CN([CH-][N+](=O)[O-])C(=O)CC(F)(F)F,336.6
formyl,CN(CC=O)C(=O)CC(F)(F)F,CN([CH-]C=O)C(=O)CC(F)(F)F,339.1
acetyl,CC(=O)CN(C)C(=O)CC(F)(F)F,CC(=O)[CH-]N(C)C(=O)CC(F)(F)F,342.7
carboxy,CN(CC(=O)O)C(=O)CC(F)(F)F,CN([CH-]C(=O)O)C(=O)CC(F)(F)F,345.1
methylsulfonyl,CN(CS(C)(=O)=O)C(=O)CC(F)(F)F,CN([CH-]S(C)(=O)=O)C(=O)CC(F)(F)F,348.0
methoxycarbonyl,COC(=O)CN(C)C(=O)CC(F)(F)F,COC(=O)[CH-]N(C)C(=O)CC(F)(F)F,348.3
cyano,CN(CC#N)C(=O)CC(F)(F)F,CN([CH-]C#N)C(=O)CC(F)(F)F,349.0
carbamoyl,CN(CC(N)=O)C(=O)CC(F)(F)F,CN([CH-]C(N)=O)C(=O)CC(F)(F)F,354.2